Effects of one substituent, computed (isolated molecules, 298.15 K, ±0.5 kcal/mol):

**Bond dissociation enthalpy**

| substituent | molecule | product | bond dissociation enthalpy (kcal/mol) |
| --- | --- | --- | --- |
| isopropenyl | C=C(C)C=C=CCc1ccccc1 | C=C(C)[C]=C=CCc1ccccc1 + [H] | 87.2 |
| cyano | N#CC=C=CCc1ccccc1 | N#C[C]=C=CCc1ccccc1 + [H] | 87.7 |
| H | C=C=CCc1ccccc1 | [CH]=C=CCc1ccccc1 + [H] | 90.0 |
| fluoromethyl | FCC=C=CCc1ccccc1 | FC[C]=C=CCc1ccccc1 + [H] | 90.6 |
| difluoromethyl | FC(F)C=C=CCc1ccccc1 | FC(F)[C]=C=CCc1ccccc1 + [H] | 93.7 |
| nitro | O=[N+]([O-])C=C=CCc1ccccc1 | O=[N+]([O-])[C]=C=CCc1ccccc1 + [H] | 104.2 |

**Deprotonation enthalpy**

| substituent | molecule | product | deprotonation enthalpy (kcal/mol) |
| --- | --- | --- | --- |
| nitro | O=[N+]([O-])CNCC(F)(F)F | O=[N+]([O-])[CH-]NCC(F)(F)F | 348.2 |
| formyl | O=CCNCC(F)(F)F | O=C[CH-]NCC(F)(F)F | 353.6 |
| acetyl | CC(=O)CNCC(F)(F)F | CC(=O)[CH-]NCC(F)(F)F | 355.8 |
| carboxy | O=C(O)CNCC(F)(F)F | O=C(O)[CH-]NCC(F)(F)F | 358.7 |
| methylsulfonyl | CS(=O)(=O)CNCC(F)(F)F | CS(=O)(=O)[CH-]NCC(F)(F)F | 360.2 |
| methoxycarbonyl | COC(=O)CNCC(F)(F)F | COC(=O)[CH-]NCC(F)(F)F | 362.0 |
| cyano | N#CCNCC(F)(F)F | N#C[CH-]NCC(F)(F)F | 364.7 |
| carbamoyl | NC(=O)CNCC(F)(F)F | NC(=O)[CH-]NCC(F)(F)F | 366.2 |